Calculated conformers (gas phase, atoms numbered as in the SMILES, hydrogens last, ±0.4 kJ/mol)

**CCC(=O)NCNC(C)=O**

conformer,shape,ΔE (kJ/mol)
1,C1-C2-C3-O4 -29°; C2-C3-N5-C6 170°; C3-N5-C6-N7 -67°; N5-C6-N7-C8 -70°; C6-N7-C8-C9 173°,0.0
2,C1-C2-C3-O4 9°; C2-C3-N5-C6 -170°; C3-N5-C6-N7 68°; N5-C6-N7-C8 69°; C6-N7-C8-C9 -173°,0.0
3,C1-C2-C3-O4 34°; C2-C3-N5-C6 -170°; C3-N5-C6-N7 68°; N5-C6-N7-C8 71°; C6-N7-C8-C9 -174°,0.1
4,C1-C2-C3-O4 13°; C2-C3-N5-C6 -171°; C3-N5-C6-N7 69°; N5-C6-N7-C8 68°; C6-N7-C8-C9 -172°,0.7
5,C1-C2-C3-O4 -175°; C2-C3-N5-C6 -173°; C3-N5-C6-N7 69°; N5-C6-N7-C8 68°; C6-N7-C8-C9 -173°,2.5

**CCC(=O)NCO**

conformer,shape,ΔE (kJ/mol)
1,C1-C2-C3-O4 32°; C2-C3-N5-C6 178°; C3-N5-C6-O7 -65°; N5-C6-O7-H16 67°; hydrogen bond O7-H···O4 2.30 Å,0.0
2,C1-C2-C3-O4 12°; C2-C3-N5-C6 -173°; C3-N5-C6-O7 64°; N5-C6-O7-H16 -68°,0.2
3,C1-C2-C3-O4 47°; C2-C3-N5-C6 -173°; C3-N5-C6-O7 64°; N5-C6-O7-H16 -68°,0.4
4,C1-C2-C3-O4 122°; C2-C3-N5-C6 -175°; C3-N5-C6-O7 64°; N5-C6-O7-H16 -67°,4.5
5,C1-C2-C3-O4 -2°; C2-C3-N5-C6 -11°; C3-N5-C6-O7 -70°; N5-C6-O7-H16 -61°,15.7

**CCC(=O)NCSC**

conformer,shape,ΔE (kJ/mol)
1,C1-C2-C3-O4 39°; C2-C3-N5-C6 -172°; C3-N5-C6-S7 104°; N5-C6-S7-C8 -66°,0.0
2,C1-C2-C3-O4 24°; C2-C3-N5-C6 -170°; C3-N5-C6-S7 102°; N5-C6-S7-C8 -67°,0.0
3,C1-C2-C3-O4 57°; C2-C3-N5-C6 175°; C3-N5-C6-S7 -102°; N5-C6-S7-C8 67°,0.1
4,C1-C2-C3-O4 -45°; C2-C3-N5-C6 174°; C3-N5-C6-S7 -105°; N5-C6-S7-C8 66°,0.2
5,C1-C2-C3-O4 4°; C2-C3-N5-C6 174°; C3-N5-C6-S7 -103°; N5-C6-S7-C8 67°,0.2

**CCC(=O)NCc1ccc(F)cc1**

conformer,shape,ΔE (kJ/mol)
1,C1-C2-C3-O4 41°; C2-C3-N5-C6 177°; C3-N5-C6-C7 -89°; N5-C6-C7-C8 76°,0.0
2,C1-C2-C3-O4 -20°; C2-C3-N5-C6 171°; C3-N5-C6-C7 -89°; N5-C6-C7-C8 -108°,0.1
3,C1-C2-C3-O4 0°; C2-C3-N5-C6 174°; C3-N5-C6-C7 -90°; N5-C6-C7-C8 -107°,0.5
4,C1-C2-C3-O4 27°; C2-C3-N5-C6 -175°; C3-N5-C6-C7 -151°; N5-C6-C7-C8 60°,3.5
5,C1-C2-C3-O4 0°; C2-C3-N5-C6 -176°; C3-N5-C6-C7 -172°; N5-C6-C7-C8 81°,4.7